**Computed reaction enthalpies from bond strengths (gas phase, 298.15 K, bond dissociation enthalpies in kJ/mol, ±2 kJ/mol)**

N#CC1SSCC1F + Cl → N#CC1(Cl)SSCC1F + [H][H]
Broken: C-H in N#CC1SSCC1F 347.5, Cl-H in Cl 431.1
Formed: C-Cl in N#CC1(Cl)SSCC1F 251.1, H-H in [H][H] 435.4
ΔH = 778.6 - 686.5 = 92.1 kJ/mol

ClCCC(Cl)c1cccs1 + CCl → C + ClCC(Cl)C(Cl)c1cccs1
Broken: H-C in ClCCC(Cl)c1cccs1 416.7, C-Cl in CCl 349.7
Formed: H-C in C 438.0, C-Cl in ClCC(Cl)C(Cl)c1cccs1 341.0
ΔH = 766.4 - 779.0 = -12.6 kJ/mol

C=CN1CCC([N+](=O)[O-])CC1=O + [H][H] → O=C1CC([N+](=O)[O-])CCN1 + C=C
Broken: N-C in C=CN1CCC([N+](=O)[O-])CC1=O 455.5, H-H in [H][H] 435.4
Formed: N-H in O=C1CC([N+](=O)[O-])CCN1 456.9, C-H in C=C 462.1
ΔH = 890.9 - 919.0 = -28.1 kJ/mol